**Calculated heats of reaction (gas phase, 298.15 K, machine-learned potential, ±3 kJ/mol)**

reaction,type,reaction enthalpy (kJ/mol)
Clc1ccc(C2CCO2)cc1 + O[N+](=O)[O-] -> O=[N+]([O-])c1cc(C2CCO2)ccc1Cl + O,nitration of the aromatic ring with nitric acid,-98.1
FC(F)(F)C1CCO1 + ClCl -> FC(F)(F)C1(Cl)CCO1 + Cl,chlorination of a saturated carbon,-126.0